Geometry, calculated (isolated molecules, Å, at the energy minimum)

C=C(C)CC(=O)C(=O)Cc1ccc(N)cc1, C13H15NO2

Rotational constants (GHz): 0.798, 0.420, 0.366

31
C=C(C)CC(=O)C(=O)Cc1ccc(N)cc1
H 2.3792 -0.5654 -2.1263
C -0.2327 -1.8246 1.3959
H -1.1435 -2.2898 1.7509
H -1.5143 1.9344 -2.7033
C 0.0137 -1.7327 0.0342
H 1.3039 -1.9453 -2.4551
C 0.4049 1.3894 -1.9790
H -0.2130 -2.0809 3.9655
H 2.5601 -0.2908 2.5385
H -3.1074 0.5044 -1.7527
C -2.7105 0.7187 -0.7702
C 2.0801 -0.6109 0.4730
N 0.4049 -1.3381 3.6846
C 1.8448 -0.7027 1.8382
O -0.5090 -0.3792 -3.2838
C 1.1744 -1.1291 -0.4496
H -1.6050 1.3112 1.5273
C -1.0333 1.7822 0.7308
H 2.9773 -0.1204 0.1194
C -0.9205 2.0856 -1.8034
H -0.7126 -2.1295 -0.6643
H -0.0072 1.4114 0.7852
H 1.2205 -1.3005 4.2729
H -0.9953 2.8578 0.9119
H -0.7221 3.1466 -1.6555
C -1.6353 1.4919 -0.6104
C 0.6823 -1.3095 2.3166
H -3.2095 0.2797 0.0830
C 0.3478 -0.0598 -2.4917
C 1.3947 -0.9921 -1.9376
O 1.4826 1.8878 -1.7451

C=C(C)CC(=O)C(=O)Cc1cccs1, C11H12O2S

Rotational constants (GHz): 0.859, 0.537, 0.463

26
C=C(C)CC(=O)C(=O)Cc1cccs1
H 1.5080 -2.1573 -1.8452
H 1.4027 -1.6206 2.2529
S -1.7470 1.9064 1.3096
C 1.3383 -1.4145 0.1212
C -2.7766 0.5570 1.5180
H -1.8047 -0.2300 -1.5778
C -1.9482 0.2549 -0.6230
H 0.2699 -3.0011 -0.7565
H -0.0461 3.1146 -0.5939
H -0.7576 2.4585 -2.0853
C -2.7866 -0.2430 0.4100
C 0.8830 1.3470 -1.3312
H -3.3172 0.4243 2.4395
H 0.1526 -0.5301 1.6783
C 2.3790 -0.3319 -0.0553
H 3.0897 -0.3332 0.7703
C 1.6920 1.0086 -0.0686
C 0.6679 -1.4688 1.4604
O 1.2450 0.9377 -2.4089
C 1.0236 -2.2355 -0.8819
C -0.3420 2.2035 -1.1128
C -1.3245 1.4263 -0.2833
H -0.0621 -2.2741 1.4993
H 2.8984 -0.4675 -1.0023
H -3.3697 -1.1476 0.3348
O 1.7325 1.8162 0.8316

C=C(C)CC(=O)C(=O)Cc1ccncc1, C12H13NO2

Rotational constants (GHz): 0.834, 0.545, 0.464

28
C=C(C)CC(=O)C(=O)Cc1ccncc1
C -1.8152 0.8778 -0.4264
H 0.9595 -0.9871 2.4092
C -1.1212 1.9703 1.9548
C 1.4598 -1.0284 1.4513
C -0.6569 1.6456 -0.3735
H -0.1539 -3.5686 0.3963
H 2.6675 -1.4740 -0.8331
H -0.8065 -2.3521 1.5077
H -0.3226 1.6452 -2.4900
N -2.2335 1.2310 1.9157
C -0.3075 2.2018 0.8538
H -2.1259 0.4123 -1.3516
H 1.5010 -2.7023 -1.4150
O 2.4883 1.0151 -1.2239
O -0.0079 -0.9110 -2.4954
C 0.9517 -1.7384 0.4421
H 0.7131 2.7855 -1.5854
H 2.3837 -0.4769 1.3397
C 0.8993 -0.6914 -1.7245
C 1.6169 -1.7405 -0.9192
H -1.0285 -2.1883 -0.2411
C -2.5609 0.7037 0.7339
C -0.3331 -2.5017 0.5400
H -0.8672 2.3948 2.9176
C 0.2419 1.8059 -1.5734
H 0.5883 2.7996 0.9549
H -3.4643 0.1077 0.7138
C 1.3341 0.7645 -1.4782

C=CCC(=O)C(=O)CC(=O)OC, C8H10O4

Rotational constants (GHz): 1.870, 0.469, 0.418

22
C=CCC(=O)C(=O)CC(=O)OC
H -3.4306 2.2132 3.3010
O 0.9742 -1.6186 -0.2806
H 0.5570 0.6729 -2.3649
H -0.0043 0.2672 2.2021
H -2.5987 0.4308 1.8671
C -2.3973 2.1883 2.9880
C 1.0216 -3.2365 -2.3489
H 0.0660 2.0043 2.0531
O 1.8579 1.7777 0.2325
O 1.1529 -1.8162 -2.5111
C -0.5135 1.1298 1.7562
C 1.0324 1.0860 -0.3126
H 2.2821 0.5636 -1.9622
H -1.7533 2.9872 3.3313
H 0.0709 -3.4721 -1.8794
C -1.9341 1.2135 2.2096
O -1.2915 0.7020 -0.4857
H 1.8315 -3.6193 -1.7343
C -0.3787 0.9418 0.2711
C 1.2745 0.3548 -1.6096
C 1.1107 -1.1242 -1.3727
H 1.0700 -3.6463 -3.3502

C=CCC(=O)C(=O)CC(F)F, C7H8F2O2

Rotational constants (GHz): 2.178, 0.524, 0.487

19
C=CCC(=O)C(=O)CC(F)F
H 0.8935 3.7559 0.4171
C -0.2378 -0.6614 0.1842
O 0.8433 -0.7487 -1.9280
H 2.9153 0.3086 -0.8392
C 0.9073 -0.3390 -0.7920
C 1.1932 2.7318 0.5841
C 1.6092 1.9649 -0.4214
H -1.1789 -2.0696 -1.1290
O -0.1277 -0.4034 1.3599
H 1.1464 2.3512 1.5955
F -1.8174 -2.9771 1.1616
H 1.6324 2.3559 -1.4314
F -3.5484 -2.2383 0.0493
H 2.1854 0.3015 0.7924
H -2.6007 -1.1763 1.4422
C 2.0207 0.5250 -0.2590
H -1.9937 -0.5270 -0.9924
C -2.3780 -1.8614 0.6282
C -1.4640 -1.2925 -0.4218

C=CCC(=O)C(=O)CC(N)=O, C7H9NO3

Rotational constants (GHz): 2.186, 0.606, 0.547

20
C=CCC(=O)C(=O)CC(N)=O
H 2.6588 1.5258 -3.0677
H -0.3823 -2.2300 1.3905
O 1.8277 -0.0629 1.5109
H 0.1680 -1.4136 2.8747
H -2.5141 -2.0703 2.7673
C 0.6753 1.1104 -2.4917
H 1.4233 1.4063 -4.4364
H 1.9659 1.1521 -0.7656
H 0.3873 1.8491 -0.4923
H -0.3389 0.9365 -2.8278
O -0.2510 -1.0717 -0.9652
C -0.2199 -1.2637 1.8691
O -1.5840 0.6544 1.4727
C 0.7782 -0.4636 1.0689
C 0.9107 1.0431 -1.0190
N -2.5702 -1.1147 2.4748
C -1.5183 -0.4808 1.9085
C 1.6356 1.3605 -3.3784
H -3.4541 -0.6405 2.5033
C 0.4020 -0.2263 -0.3967